Reaction thermochemistry (computed, gas phase, 298.15 K, ±1.8 to 4 kJ/mol):

reaction: type | heat of reaction (kJ/mol) | ΔG (kJ/mol)
Nc1ccc(C2C3CC32)cc1 + 2 O (water) = O=[N+]([O-])c1ccc(C2C3CC32)cc1 + 3 [H][H] (hydrogen): reverse of the reduction of the nitro group with hydrogen | 449 | 436
O=[N+]([O-])c1ccc(C2C3CC32Cl)cc1 + Cl (hydrogen chloride) = O=[N+]([O-])c1ccc(C2C3CC32)cc1 + ClCl (chlorine): reverse of the chlorination of a saturated carbon | 108 | 105
O=[N+]([O-])c1ccc(C2C3CC32)c(Cl)c1 + Cl (hydrogen chloride) = O=[N+]([O-])c1ccc(C2C3CC32)cc1 + ClCl (chlorine): reverse of the chlorination of the aromatic ring | 115 | 112
O=[N+]([O-])c1ccc(C2C3CC32)cc1[N+](=O)[O-] + O (water) = O=[N+]([O-])c1ccc(C2C3CC32)cc1 + O[N+](=O)[O-] (nitric acid): reverse of the nitration of the aromatic ring with nitric acid | 77 | 71
O=[N+]([O-])c1ccc(C2C3CC32)cc1Cl + Cl (hydrogen chloride) = O=[N+]([O-])c1ccc(C2C3CC32)cc1 + ClCl (chlorine): reverse of the chlorination of the aromatic ring | 93 | 91
CC1CC1c1ccc([N+](=O)[O-])cc1 = O=[N+]([O-])c1ccc(C2C3CC32)cc1 + [H][H] (hydrogen): reverse of the opening of the four-membered ring with hydrogen | 200 | 166
O=[N+]([O-])c1ccc(C2CCC2)cc1 ((4-nitrophenyl)cyclobutane) = O=[N+]([O-])c1ccc(C2C3CC32)cc1 + [H][H] (hydrogen): reverse of the opening of the three-membered ring with hydrogen | 197 | 160
OCCC1CC1C1CO1 = OCC1C2C(C3CO3)C12 + [H][H] (hydrogen): reverse of the opening of the four-membered ring with hydrogen | 206 | 167
CC1C2C(C3CO3)C12 + CO (methanol) = OCC1C2C(C3CO3)C12 + C (methane): reverse of the exchange of groups with methane | -20 | -12
OCC1CC1CC1CO1 = OCC1C2C(C3CO3)C12 + [H][H] (hydrogen): reverse of the opening of the three-membered ring with hydrogen | 200 | 164
OCC1CC(C2CO2)C1 = OCC1C2C(C3CO3)C12 + [H][H] (hydrogen): reverse of the opening of the three-membered ring with hydrogen | 209 | 171
OCC(O)C1C2C(CO)C12 = OCC1C2C(C3CO3)C12 + O (water): reverse of the opening of the epoxide with water | 94 | 50
OC(Cl)C1C2C(C3CO3)C12 + Cl (hydrogen chloride) = OCC1C2C(C3CO3)C12 + ClCl (chlorine): reverse of the chlorination of a saturated carbon | 138 | 134
OCC1C2C1C2C1OC1Cl + Cl (hydrogen chloride) = OCC1C2C(C3CO3)C12 + ClCl (chlorine): reverse of the chlorination of a saturated carbon | 127 | 124
CC1CC1CO = OCC1C2CC12 + [H][H] (hydrogen): reverse of the opening of the four-membered ring with hydrogen | 203 | 169
OCC1C2C(Cl)C12 + Cl (hydrogen chloride) = OCC1C2CC12 + ClCl (chlorine): reverse of the chlorination of a saturated carbon | 129 | 127
CC1C2CC12 + CO (methanol) = OCC1C2CC12 + C (methane): reverse of the exchange of groups with methane | -20 | -12
OCC1CCC1 (hydroxymethylcyclobutane) = OCC1C2CC12 + [H][H] (hydrogen): reverse of the opening of the three-membered ring with hydrogen | 202 | 166
OCC1C2CC12Cl + Cl (hydrogen chloride) = OCC1C2CC12 + ClCl (chlorine): reverse of the chlorination of a saturated carbon | 115 | 112
O=CC1C2CC12 + [H][H] (hydrogen) = OCC1C2CC12: reverse of the loss of hydrogen from the alcohol | -66 | -30
OCCC1CC1 ((2-hydroxyethyl)cyclopropane) = OCC1C2CC12 + [H][H] (hydrogen): reverse of the opening of the four-membered ring with hydrogen | 195 | 160
C=C1C2CC12 + O (water) = OCC1C2CC12: reverse of the loss of water | -57 | -11